Relaxed molecules: calculated positions (Å); atoms in the order of the SMILES, hydrogens last

C=C[C@@H](CC(=O)O)OC/C=C/[N+](=O)[O-]

C1: at (-0.921, -0.814, -3.236)
C2: at (-1.291, -0.508, -1.994)
C3: at (-0.556, 0.471, -1.132)
C4: at (-1.451, 1.626, -0.710)
C5: at (-0.742, 2.559, 0.234)
O6: at (-1.145, 2.904, 1.311)
O7: at (0.428, 2.995, -0.282)
O8: at (-0.124, -0.127, 0.085)
C9: at (0.916, -1.057, -0.092)
C10: at (1.391, -1.538, 1.233)
C11: at (0.892, -1.109, 2.384)
N12: at (1.417, -1.629, 3.639)
O13: at (0.900, -1.185, 4.656)
O14: at (2.316, -2.456, 3.615)
H15: at (-0.046, -0.362, -3.684)
H16: at (-1.482, -1.515, -3.837)
H17: at (-2.166, -0.969, -1.548)
H18: at (0.313, 0.859, -1.672)
H19: at (-1.756, 2.185, -1.596)
H20: at (-2.338, 1.253, -0.204)
H21: at (0.814, 3.580, 0.382)
H22: at (1.754, -0.596, -0.630)
H23: at (0.583, -1.912, -0.691)
H24: at (2.185, -2.272, 1.248)
H25: at (0.109, -0.385, 2.519)

CP(C)[C@@H](C=O)/C=C\Cc1ccccc1

C1: at (2.770, -2.351, 2.141)
P2: at (1.275, -2.902, 1.234)
C3: at (1.832, -2.596, -0.485)
C4: at (0.164, -1.392, 1.482)
C5: at (-0.391, -1.576, 2.869)
O6: at (-0.031, -0.949, 3.837)
C7: at (0.830, -0.074, 1.288)
C8: at (0.800, 0.675, 0.180)
C9: at (0.065, 0.374, -1.093)
C10: at (-0.996, 1.406, -1.401)
C11: at (-1.076, 1.996, -2.661)
C12: at (-2.067, 2.929, -2.948)
C13: at (-2.993, 3.285, -1.975)
C14: at (-2.918, 2.704, -0.713)
C15: at (-1.926, 1.775, -0.428)
H16: at (3.527, -3.130, 2.052)
H17: at (3.173, -1.418, 1.749)
H18: at (2.536, -2.226, 3.198)
H19: at (2.642, -3.293, -0.703)
H20: at (1.021, -2.794, -1.184)
H21: at (2.192, -1.576, -0.619)
H22: at (-0.654, -1.562, 0.777)
H23: at (-1.140, -2.381, 2.965)
H24: at (1.381, 0.291, 2.144)
H25: at (1.326, 1.623, 0.198)
H26: at (0.773, 0.344, -1.924)
H27: at (-0.394, -0.615, -1.047)
H28: at (-0.356, 1.723, -3.422)
H29: at (-2.112, 3.380, -3.929)
H30: at (-3.763, 4.010, -2.196)
H31: at (-3.631, 2.979, 0.052)
H32: at (-1.861, 1.339, 0.560)